## Hydrolysis of the C(=O)-N bond with O by substituent, computed (gas phase, 298.15 K, from a machine-learned potential, ±3 kJ/mol)

substituent: molecule, product, reaction enthalpy (kJ/mol)
nitro: CN(C[N+](=O)[O-])C(=O)CP(C)C, CNC[N+](=O)[O-] + CP(C)CC(=O)O, 11.2
trifluoromethyl: CN(CC(F)(F)F)C(=O)CP(C)C, CNCC(F)(F)F + CP(C)CC(=O)O, 20.3
ethynyl: C#CCN(C)C(=O)CP(C)C, C#CCNC + CP(C)CC(=O)O, 20.8
allyl: C=CCCN(C)C(=O)CP(C)C, C=CCCNC + CP(C)CC(=O)O, 25.5
acetyl: CC(=O)CN(C)C(=O)CP(C)C, CNCC(C)=O + CP(C)CC(=O)O, 26.6